# Computed bonds broken and formed (gas phase, 298.15 K, bond dissociation enthalpies in kcal/mol, machine-learned potential, ±0.6 kcal/mol)

CC(=O)CNC(=O)CNC(C)=O + OO → CC(=O)NCC(=O)NCC(=O)O + CO: ΔH -65.4 kcal/mol
  broken: C-C in CC(=O)CNC(=O)CNC(C)=O 86.0, O-O in OO 50.1
  formed: C-O in CC(=O)NCC(=O)NCC(=O)O 109.7, C-O in CO 91.8

CC(=O)CNC(=O)CO + ClCl → O=C(CO)NCCl + CC(=O)Cl: ΔH -25.4 kcal/mol
  broken: C-C in CC(=O)CNC(=O)CO 79.0, Cl-Cl in ClCl 57.8
  formed: C-Cl in O=C(CO)NCCl 78.0, C-Cl in CC(=O)Cl 84.2